# Computed reaction enthalpies from bond strengths (isolated molecules, 298.15 K, bond dissociation enthalpies in kcal/mol, ±0.5 kcal/mol)

CC(=O)OCNCCO + ClCl → CC(=O)OCNCCl + OCCl
Broken: C-C in CC(=O)OCNCCO 80.2, Cl-Cl in ClCl 57.8
Formed: C-Cl in CC(=O)OCNCCl 81.1, C-Cl in OCCl 83.2
ΔH = 138.0 - 164.3 = -26.3 kcal/mol